**Molecules in contact (computed, gas phase, best geometry found, against the relaxed molecules far apart, ±0.1 kcal/mol)**

{"pair": "C#C/C=C/N with S (hydrogen sulfide)", "interaction_energy_kcal_per_mol": -3.3, "closest_contact": "C···H 2.58 Å"}